Relaxed molecules, computed positions (Å). Atoms in the order of the SMILES, hydrogens last

N#CC[C@@H]1CC[C@H](C#N)CC1

23
N#CC[C@@H]1CC[C@H](C#N)CC1
N -3.260 -0.066 2.729
C -2.170 -0.353 2.468
C -0.804 -0.711 2.089
C -0.565 -0.557 0.585
C 0.834 -1.049 0.229
C 1.117 -0.894 -1.260
C 0.927 0.558 -1.719
C 1.946 1.417 -1.103
N 2.738 2.081 -0.585
C -0.478 1.055 -1.352
C -0.758 0.890 0.137
H -0.619 -1.738 2.402
H -0.112 -0.071 2.642
H -1.297 -1.181 0.060
H 0.949 -2.096 0.518
H 1.572 -0.476 0.799
H 0.423 -1.513 -1.834
H 2.126 -1.231 -1.496
H 1.067 0.620 -2.799
H -1.195 0.468 -1.929
H -0.595 2.096 -1.649
H -0.077 1.531 0.706
H -1.772 1.221 0.361

CN(C)COCc1ccccc1

27
CN(C)COCc1ccccc1
C 0.678 -1.927 3.054
N 0.867 -0.657 2.372
C 2.155 -0.594 1.702
C -0.213 -0.324 1.513
O -0.360 -1.286 0.464
C -1.371 -0.921 -0.451
C -0.982 0.244 -1.328
C 0.284 0.279 -1.913
C 0.648 1.336 -2.737
C -0.251 2.370 -2.989
C -1.513 2.342 -2.407
C -1.872 1.284 -1.576
H -0.297 -1.935 3.537
H 0.738 -2.785 2.375
H 1.443 -2.037 3.820
H 2.277 -1.377 0.946
H 2.947 -0.700 2.442
H 2.264 0.376 1.219
H -0.033 0.663 1.077
H -1.143 -0.299 2.092
H -1.548 -1.806 -1.063
H -2.304 -0.688 0.078
H 0.982 -0.521 -1.706
H 1.632 1.356 -3.185
H 0.032 3.192 -3.630
H -2.212 3.145 -2.591
H -2.850 1.271 -1.113